Proton affinities of CC(=O)OCNC(=O)NCCO (computed, gas phase, 298.15 K, ±2 kJ/mol)

{"ion_formed": "CC(=O)OCNC(=[OH+])NCCO", "atom": "O", "proton_affinity_kj_per_mol": 949}